Electron affinities of radicals, computed (gas phase, 298.15 K, from a machine-learned potential, ±0.5 kcal/mol):

radical: anion | electron affinity (kcal/mol)
- CC(C)[CH]C(=O)N(C)CS: CC(C)[CH-]C(=O)N(C)CS | 42.6
- CC(C)CC(=O)N(C)C[S]: CC(C)CC(=O)N(C)C[S-] | 60.2
- CC(C)[CH]C(=O)N(C)CS(C)(=O)=O: CC(C)[CH-]C(=O)N(C)CS(C)(=O)=O | 50.7
- CC(C)CC(=O)N(C)[CH]S(C)(=O)=O: CC(C)CC(=O)N(C)[CH-]S(C)(=O)=O | 54.7
- [CH2]S(=O)(=O)CN(C)C(=O)CC(C)C: [CH2-]S(=O)(=O)CN(C)C(=O)CC(C)C | 58.6
- CC(C)[CH]C(=O)N(C)C[N+](=O)[O-]: CC(C)[CH-]C(=O)N(C)C[N+](=O)[O-] | 47.9
- CC(C)[CH]C(=O)N(C)Cc1ccccc1: CC(C)[CH-]C(=O)N(C)Cc1ccccc1 | 39.5
- CC(C)CN(C)C(=O)[CH]C(=O)O: CC(C)CN(C)C(=O)[CH-]C(=O)O | 66.2
- CC(C)CN(C)C(=O)CC([O])=O: CC(C)CN(C)C(=O)CC(=O)[O-] | 88.3
- CC(C)CN(C)C(=O)[CH]C(N)=O: CC(C)CN(C)C(=O)[CH-]C(N)=O | 57.2
- CC(C)CN(C)C(=O)CC([NH])=O: CC(C)CN(C)C(=O)CC([NH-])=O | 73.6